Bonds broken and formed, computed (gas phase, 298.15 K, bond dissociation enthalpies in kJ/mol, machine-learned potential, ±2 kJ/mol)

CC(C)c1cc(N)on1 + hydrogen fluoride, F → Nc1cc(F)no1 + propane, CCC; broken C-C in CC(C)c1cc(N)on1 446.3, F-H in hydrogen fluoride, F 570.3; formed C-F in Nc1cc(F)no1 533.1, C-H in propane, CCC 411.8; ΔH 1016.6 - 944.9 = 71.7 kJ/mol

NN1CCC(Br)C1 + chlorine, ClCl → ClN1CCC(Br)C1 + NCl; broken N-N in NN1CCC(Br)C1 250.0, Cl-Cl in chlorine, ClCl 242.0; formed N-Cl in ClN1CCC(Br)C1 227.1, N-Cl in NCl 256.4; ΔH 492.0 - 483.5 = 8.5 kJ/mol